Calculated conformers (gas phase, atoms numbered as in the SMILES, hydrogens last, from a machine-learned potential, ±0.4 kJ/mol)

CC(C)c1ncn[nH]1:

conformer	shape	energy above the lowest (kJ/mol)
1	C1-C2-C4-N5 -62°	0.0
2	C1-C2-C4-N5 117°	3.1

CC(C)c1ncnc(/N=N/[C@H](OC(F)(F)F)C(=O)c2cc[nH]c2)n1:

conformer	shape	energy above the lowest (kJ/mol)
1	C1-C2-C4-N5 -116°; N7-C8-N9-N10 -122°; N9-N10-C11-O12 6°; N10-C11-O12-C13 96°; C11-O12-C13-F14 -53°	0.0
2	C1-C2-C4-N5 139°; N7-C8-N9-N10 64°; N9-N10-C11-O12 9°; N10-C11-O12-C13 153°; C11-O12-C13-F14 177°	4.5
3	C1-C2-C4-N5 64°; N7-C8-N9-N10 -56°; N9-N10-C11-O12 -150°; N10-C11-O12-C13 153°; C11-O12-C13-F14 176°	7.0
4	C1-C2-C4-N5 -115°; N7-C8-N9-N10 -129°; N9-N10-C11-O12 -141°; N10-C11-O12-C13 89°; C11-O12-C13-F14 -56°	9.4
5	C1-C2-C4-N5 -116°; N7-C8-N9-N10 130°; N9-N10-C11-O12 -148°; N10-C11-O12-C13 155°; C11-O12-C13-F14 177°	9.8

CC(C)c1ncnn1C(F)(F)B(O)O:

conformer	shape	energy above the lowest (kJ/mol)
1	C1-C2-C4-N5 -78°; N7-N8-C9-F10 -118°; N8-C9-B12-O13 -4°; C9-B12-O13-H23 1°; C9-B12-O14-H24 180°; hydrogen bond O13-H···N7 1.84 Å	0.0
2	C1-C2-C4-N5 -78°; N7-N8-C9-F10 126°; N8-C9-B12-O13 91°; C9-B12-O13-H23 -2°; C9-B12-O14-H24 3°	14.2
3	C1-C2-C4-N5 132°; N7-N8-C9-F10 -105°; N8-C9-B12-O13 -105°; C9-B12-O13-H23 4°; C9-B12-O14-H24 -4°	23.9
4	C1-C2-C4-N5 -79°; N7-N8-C9-F10 -119°; N8-C9-B12-O13 -95°; C9-B12-O13-H23 179°; C9-B12-O14-H24 -178°	24.7

CC(C)c1ncns1:

conformer	shape	energy above the lowest (kJ/mol)
1	C1-C2-C4-N5 61°	0.0
2	C1-C2-C4-N5 -119°	2.5